**Isomers, calculated (isolated molecules, 298.15 K, ±1.2 kJ/mol)**

**C10H12N2O2**

| isomer | relative enthalpy (kJ/mol) |
| --- | --- |
| CC(=O)[C@@H]1c2ccnnc2CO[C@H]1C | 2 |
| CC(=O)[C@@H]1c2ccnnc2CO[C@@H]1C | 0 |

**C13H11N3O3S3**

| isomer | relative enthalpy (kJ/mol) |
| --- | --- |
| C[C@@H]1OC[C@@H](Oc2nsc(C(N)=O)c2C#Cc2cnsc2)S1 | 4 |
| C[C@@H]1OC[C@H](Oc2nsc(C(N)=O)c2C#Cc2cnsc2)S1 | 0 |